Relaxed molecules: calculated positions (Å); atoms in the order of the SMILES, hydrogens last

# N#CCCC(O)(O)c1ccc(N)cc1

atom x y z
N1 0.778 -0.951 4.751
C2 1.419 -0.581 3.861
C3 2.168 -0.125 2.692
C4 1.266 0.387 1.564
C5 0.262 -0.639 1.027
O6 -0.823 -0.837 1.895
O7 0.997 -1.836 0.869
C8 -0.317 -0.165 -0.290
C9 -1.566 0.447 -0.359
C10 -2.063 0.908 -1.570
C11 -1.321 0.769 -2.745
N12 -1.794 1.286 -3.951
C13 -0.068 0.157 -2.675
C14 0.425 -0.300 -1.462
H15 2.842 0.668 3.012
H16 2.769 -0.959 2.336
H17 1.914 0.689 0.742
H18 0.704 1.264 1.883
H19 -0.492 -1.096 2.762
H20 0.392 -2.488 0.503
H21 -2.155 0.552 0.539
H22 -3.036 1.381 -1.608
H23 -1.418 0.840 -4.770
H24 -2.796 1.365 -4.004
H25 0.521 0.043 -3.576
H26 1.394 -0.778 -1.426

Bonds of each atom but hydrogen, with their lengths:
N1: C2 1.158
C2: N1 1.158, C3 1.461
C3: C2 1.461, C4 1.532, H15 1.089, H16 1.088
C4: C3 1.532, C5 1.533, H17 1.089, H18 1.089
C5: C4 1.533, O6 1.404, O7 1.414, C8 1.515
O6: C5 1.404, H19 0.963
O7: C5 1.414, H20 0.962
C8: C5 1.515, C9 1.393, C14 1.394
C9: C8 1.393, C10 1.388, H21 1.079
C10: C9 1.388, C11 1.397, H22 1.083
C11: C10 1.397, N12 1.395, C13 1.396
N12: C11 1.395, H23 1.006, H24 1.007
C13: C11 1.396, C14 1.387, H25 1.082
C14: C8 1.394, C13 1.387, H26 1.081

Triple bond: N1#C2
Aromatic bonds: C8:C9, C8:C14, C9:C10, C10:C11, C11:C13, C13:C14

# O=C[C@H]1C(=O)N[C@@H]1C1CCC1

atom x y z
O1 2.959 1.885 -1.035
C2 2.940 0.682 -0.932
C3 1.768 -0.097 -0.416
C4 1.971 -0.616 1.035
O5 2.779 -1.313 1.584
N6 0.869 0.066 1.454
C7 0.571 0.693 0.154
C8 -0.783 0.373 -0.426
C9 -1.256 -1.096 -0.507
C10 -2.679 -0.601 -0.165
C11 -2.046 0.686 0.407
H12 3.819 0.076 -1.202
H13 1.510 -0.904 -1.103
H14 0.548 0.258 2.389
H15 0.760 1.767 0.157
H16 -0.858 0.846 -1.408
H17 -1.110 -1.629 -1.445
H18 -0.838 -1.683 0.311
H19 -3.281 -1.211 0.503
H20 -3.250 -0.390 -1.068
H21 -1.842 0.574 1.473
H22 -2.551 1.634 0.237

Bonds of each atom but hydrogen, with their lengths:
O1: C2 1.208
C2: O1 1.208, C3 1.499, H12 1.101
C3: C2 1.499, C4 1.554, C7 1.543, H13 1.091
C4: C3 1.554, O5 1.200, N6 1.362
O5: C4 1.200
N6: C4 1.362, C7 1.474, H14 1.007
C7: C3 1.543, N6 1.474, C8 1.507, H15 1.091
C8: C7 1.507, C9 1.545, C11 1.545, H16 1.093
C9: C8 1.545, C10 1.545, H17 1.089, H18 1.090
C10: C9 1.545, C11 1.544, H19 1.087, H20 1.089
C11: C8 1.545, C10 1.544, H21 1.091, H22 1.087

Double bonds: O1=C2, C4=O5

# CCC[C@H](O)N(C)C

atom x y z
C1 2.317 0.742 -2.093
C2 1.565 -0.357 -1.358
C3 0.424 0.197 -0.515
C4 -0.303 -0.884 0.267
O5 -0.925 -1.725 -0.681
N6 -1.299 -0.432 1.227
C7 -0.708 0.081 2.448
C8 -2.255 0.515 0.675
H9 1.646 1.297 -2.751
H10 3.123 0.337 -2.701
H11 2.752 1.455 -1.391
H12 1.161 -1.077 -2.069
H13 2.254 -0.907 -0.713
H14 -0.292 0.709 -1.160
H15 0.816 0.935 0.191
H16 0.432 -1.451 0.852
H17 -1.475 -2.330 -0.176
H18 -1.498 0.253 3.178
H19 -0.015 -0.651 2.859
H20 -0.171 1.028 2.304
H21 -1.825 1.512 0.517
H22 -3.093 0.614 1.364
H23 -2.630 0.140 -0.275

Bonds of each atom but hydrogen, with their lengths:
C1: C2 1.521, H9 1.091, H10 1.088, H11 1.091
C2: C1 1.521, C3 1.523, H12 1.090, H13 1.092
C3: C2 1.523, C4 1.519, H14 1.091, H15 1.094
C4: C3 1.519, O5 1.412, N6 1.455, H16 1.097
O5: C4 1.412, H17 0.961
N6: C4 1.455, C7 1.450, C8 1.454
C7: N6 1.450, H18 1.089, H19 1.089, H20 1.098
C8: N6 1.454, H21 1.097, H22 1.089, H23 1.088

C4 [C@H]: H16, O5, N6 anticlockwise seen from C3

# C=NCC#CC

atom x y z
C1 1.289 -2.270 -1.169
N2 1.420 -1.020 -1.012
C3 1.206 -0.520 0.344
C4 0.087 0.421 0.383
C5 -0.846 1.182 0.415
C6 -1.970 2.114 0.452
H7 1.027 -2.949 -0.353
H8 1.442 -2.694 -2.154
H9 2.117 -0.006 0.650
H10 1.026 -1.337 1.053
H11 -2.906 1.599 0.242
H12 -1.840 2.901 -0.287
H13 -2.051 2.578 1.433

Bonds of each atom but hydrogen, with their lengths:
C1: N2 1.267, H7 1.093, H8 1.083
N2: C1 1.267, C3 1.461
C3: N2 1.461, C4 1.463, H9 1.090, H10 1.097
C4: C3 1.463, C5 1.204
C5: C4 1.204, C6 1.461
C6: C5 1.461, H11 1.089, H12 1.087, H13 1.088

Double bond: C1=N2
Triple bond: C4#C5

# C[S@](=O)[C@H]1CCO1

atom x y z
C1 0.871 -1.613 1.371
S2 -0.584 -0.555 1.393
O3 -1.616 -1.235 0.574
C4 0.160 0.729 0.334
C5 0.135 0.385 -1.158
C6 -0.933 1.483 -1.238
O7 -0.763 1.799 0.169
H8 0.595 -2.529 1.885
H9 1.690 -1.123 1.898
H10 1.140 -1.834 0.339
H11 1.100 1.041 0.795
H12 1.062 0.601 -1.679
H13 -0.221 -0.616 -1.384
H14 -1.940 1.127 -1.437
H15 -0.694 2.343 -1.859

Bonds of each atom but hydrogen, with their lengths:
C1: S2 1.799, H8 1.086, H9 1.090, H10 1.089
S2: C1 1.799, O3 1.483, C4 1.823
O3: S2 1.483
C4: S2 1.823, C5 1.531, O7 1.423, H11 1.092
C5: C4 1.531, C6 1.534, H12 1.085, H13 1.086
C6: C5 1.534, O7 1.452, H14 1.086, H15 1.087
O7: C4 1.423, C6 1.452

Double bond: S2=O3

# COC/C=C(/O)CC(F)(F)F

atom x y z
C1 -0.452 0.753 -2.625
O2 0.528 -0.256 -2.547
C3 0.968 -0.475 -1.218
C4 -0.059 -1.180 -0.391
C5 -0.635 -0.710 0.719
O6 -1.561 -1.405 1.443
C7 -0.376 0.621 1.354
C8 0.726 0.582 2.386
F9 1.911 0.297 1.833
F10 0.503 -0.323 3.339
F11 0.848 1.775 2.984
H12 -1.338 0.503 -2.034
H13 -0.735 0.844 -3.669
H14 -0.055 1.712 -2.276
H15 1.860 -1.092 -1.308
H16 1.270 0.472 -0.760
H17 -0.357 -2.160 -0.750
H18 -1.676 -2.274 1.049
H19 -0.092 1.365 0.615
H20 -1.280 0.956 1.858

Bonds of each atom but hydrogen, with their lengths:
C1: O2 1.409, H12 1.094, H13 1.085, H14 1.095
O2: C1 1.409, C3 1.417
C3: O2 1.417, C4 1.495, H15 1.088, H16 1.094
C4: C3 1.495, C5 1.336, H17 1.085
C5: C4 1.336, O6 1.366, C7 1.497
O6: C5 1.366, H18 0.961
C7: C5 1.497, C8 1.510, H19 1.086, H20 1.088
C8: C7 1.510, F9 1.338, F10 1.333, F11 1.340
F9: C8 1.338
F10: C8 1.333
F11: C8 1.340

Double bond: C4=C5

C4=C5 E: C3 and O6 on opposite sides